Conformers (computed, isolated molecules, atoms numbered as in the SMILES, hydrogens last, ±0.4 kJ/mol):

CCO[C@@H]1C[C@@]2(OC)CC[C@H]2CCO1:

{"conformer": "1", "shape": "C1-C2-O3-C4 176°; C2-O3-C4-C5 -170°; C5-C6-O7-C8 -68°", "relative_energy_kj_per_mol": 0.0}
{"conformer": "2", "shape": "C1-C2-O3-C4 -180°; C2-O3-C4-C5 -167°; C5-C6-O7-C8 -66°", "relative_energy_kj_per_mol": 1.6}
{"conformer": "3", "shape": "C1-C2-O3-C4 87°; C2-O3-C4-C5 -164°; C5-C6-O7-C8 54°", "relative_energy_kj_per_mol": 4.2}
{"conformer": "4", "shape": "C1-C2-O3-C4 87°; C2-O3-C4-C5 -167°; C5-C6-O7-C8 64°", "relative_energy_kj_per_mol": 4.4}
{"conformer": "5", "shape": "C1-C2-O3-C4 -98°; C2-O3-C4-C5 -171°; C5-C6-O7-C8 -67°", "relative_energy_kj_per_mol": 4.5}

CCO[C@@H]1C[C@]2(OC)CC[C@@H]2CCO1:

{"conformer": "1", "shape": "C1-C2-O3-C4 177°; C2-O3-C4-C5 -171°; C5-C6-O7-C8 -64°", "relative_energy_kj_per_mol": 0.0}
{"conformer": "2", "shape": "C1-C2-O3-C4 82°; C2-O3-C4-C5 -169°; C5-C6-O7-C8 -64°", "relative_energy_kj_per_mol": 4.0}
{"conformer": "3", "shape": "C1-C2-O3-C4 177°; C2-O3-C4-C5 -171°; C5-C6-O7-C8 -60°", "relative_energy_kj_per_mol": 5.5}
{"conformer": "4", "shape": "C1-C2-O3-C4 -94°; C2-O3-C4-C5 -168°; C5-C6-O7-C8 170°", "relative_energy_kj_per_mol": 5.6}
{"conformer": "5", "shape": "C1-C2-O3-C4 83°; C2-O3-C4-C5 -171°; C5-C6-O7-C8 -60°", "relative_energy_kj_per_mol": 8.9}